Calculated isomers (gas phase, 298.15 K, ±0.2 kcal/mol):

C10H12N2:

isomer,enthalpy above the lowest of these (kcal/mol)
N/C=C\[C@H]1C[C@@H]1c1ccncc1,0.0
N/C=C/[C@H]1C[C@@H]1c1ccncc1,1.5
N/C=C\[C@H]1C[C@H]1c1ccncc1,1.7
N/C=C/[C@H]1C[C@H]1c1ccncc1,2.5

C8H14O4:

isomer,enthalpy above the lowest of these (kcal/mol)
C=CCC[C@H](O)[C@@H](O)OC(C)=O,0.0
C=CCC[C@H](O)[C@H](O)OC(C)=O,0.7